Geometry and vibrations, calculated (isolated molecules, Å, at the energy minimum)

**CC(=O)c1cc(C)nc(CO)c1, C9H11NO2**

23
CC(=O)c1cc(C)nc(CO)c1 C9H11NO2
H 3.214 1.515 0.470
H 4.253 0.370 1.348
H 2.750 0.978 2.079
H 0.856 1.737 0.787
C 1.045 -0.331 0.193
O 3.041 -1.569 0.362
H -1.288 2.999 -0.393
H -1.186 -3.289 -1.380
H 0.869 -2.352 -0.498
N -1.632 -0.104 -0.501
H -3.169 1.134 -0.555
H -2.638 -2.613 -0.622
H -1.754 2.494 1.230
C 3.228 0.665 1.151
O -3.101 2.051 -0.251
C -0.984 -1.270 -0.682
H -2.180 -2.099 -2.238
C -1.775 2.201 0.176
C 2.493 -0.505 0.552
C 0.352 -1.416 -0.348
C 0.369 0.864 0.375
C -0.977 0.930 0.009
C -1.787 -2.390 -1.265

Frequencies (harmonic, cm-1): 40, 45, 90, 128, 152, 170, 198, 205, 213, 317, 371, 408, 433, 479, 511, 547, 567, 610, 633, 665, 740, 867, 880, 916, 954, 1003, 1010, 1038, 1045, 1048, 1068, 1113, 1127, 1211, 1237, 1266, 1268, 1329, 1357, 1395, 1415, 1444, 1460, 1478, 1487, 1488, 1489, 1508, 1516, 1619, 1656, 1755, 3009, 3035, 3047, 3051, 3118, 3122, 3144, 3168, 3195, 3215, 3685
Zero-point energy: 5.069 eV
Entropy at 298.15 K (vibrations below 60 cm^-1 counted as 60): 454.8 J/(mol K)
Rotational constants (GHz): 1.440, 0.630, 0.442

**CC(=O)c1cc(C2CC2)cc(-c2ccccc2)n1, C16H15NO**

33
CC(=O)c1cc(C2CC2)cc(-c2ccccc2)n1 C16H15NO
C 0.925 1.864 -0.518
H 0.204 5.169 -0.821
C 0.782 4.256 -0.856
C 0.604 -1.557 0.649
N 1.138 -0.383 0.302
H -3.209 -2.379 1.761
C -1.065 0.353 -0.266
H 2.832 0.988 -0.920
H -4.441 -2.505 -1.085
C 0.310 0.570 -0.142
H 3.887 3.127 -1.591
H -3.624 -0.254 -0.438
H -1.085 -2.829 0.880
C 0.192 3.053 -0.489
H -4.797 -1.642 1.252
C -3.075 -1.097 -0.043
C 2.112 4.287 -1.258
H 3.163 -1.382 1.828
O 1.127 -3.695 1.497
C -3.804 -1.953 0.967
C -3.593 -2.465 -0.420
H 3.563 -3.111 1.596
C 2.265 1.907 -0.910
H 2.570 5.223 -1.546
H -0.837 3.047 -0.156
C 2.852 3.109 -1.281
C 1.552 -2.611 1.153
C 3.011 -2.263 1.206
H -2.855 -3.239 -0.568
H -1.699 1.131 -0.666
C -0.751 -1.848 0.573
H 3.366 -2.001 0.210
C -1.621 -0.870 0.095

Frequencies (harmonic, cm-1): 36, 44, 48, 81, 93, 119, 130, 139, 185, 215, 251, 273, 324, 344, 367, 410, 432, 462, 504, 525, 591, 608, 626, 644, 658, 664, 706, 753, 787, 790, 835, 840, 859, 864, 886, 927, 936, 941, 948, 988, 991, 1007, 1009, 1018, 1045, 1049, 1055, 1082, 1084, 1098, 1102, 1132, 1150, 1173, 1197, 1205, 1208, 1237, 1272, 1288, 1315, 1347, 1355, 1393, 1419, 1453, 1465, 1471, 1473, 1477, 1493, 1517, 1537, 1600, 1629, 1647, 1654, 1755, 3056, 3129, 3148, 3150, 3169, 3174, 3179, 3186, 3192, 3197, 3205, 3206, 3213, 3236, 3248
Zero-point energy: 7.310 eV
Entropy at 298.15 K (vibrations below 60 cm^-1 counted as 60): 530.7 J/(mol K)
Rotational constants (GHz): 0.592, 0.272, 0.191